## Electron affinities of radicals, calculated (gas phase, 298.15 K, ±0.5 kcal/mol)

radical	anion	electron affinity (kcal/mol)
[CH2]C(=O)OC1CCCC1C#N	[CH2-]C(=O)OC1CCCC1C#N	51.2
[CH2]C(=O)OC1CCCC1C(=O)N=[N+]=[N-]	[CH2-]C(=O)OC1CCCC1C(=O)N=[N+]=[N-]	48.1
CC(=O)OC1CCC[C]1C(=O)N=[N+]=[N-]	CC(=O)OC1CCC[C-]1C(=O)N=[N+]=[N-]	57.1
[CH2]C(=O)OC1CCCC1C(C)=O	[CH2-]C(=O)OC1CCCC1C(C)=O	49.3
CC(=O)OC1CCC[C]1C(C)=O	CC(=O)OC1CCC[C-]1C(C)=O	46.8
[CH2]C(=O)C1CCCC1OC(C)=O	[CH2-]C(=O)C1CCCC1OC(C)=O	46.2
[CH2]C(=O)OC1CCCC1C(N)=O	[CH2-]C(=O)OC1CCCC1C(N)=O	54.6
CC(=O)OC1CCCC1C([NH])=O	CC(=O)OC1CCCC1C([NH-])=O	70.1
[CH2]C(=O)OC1CCCC1C1CC1	[CH2-]C(=O)OC1CCCC1C1CC1	42.8
[CH2]C(=O)OC1CCCC1CO	[CH2-]C(=O)OC1CCCC1CO	51.1
CC(=O)OC1CCCC1C[O]	CC(=O)OC1CCCC1C[O-]	48.3
[CH2]C(=O)OC1CCCC1N	[CH2-]C(=O)OC1CCCC1N	45.0
CC(=O)OC1CCCC1[NH]	CC(=O)OC1CCCC1[NH-]	25.8
[CH2]C(=O)OC1CCCC1N(C)C	[CH2-]C(=O)OC1CCCC1N(C)C	42.6